Calculated positions (Å), relaxed molecules. Atoms in no particular order

atom x y z
H1 -0.844 1.323 -0.308
H2 -1.902 1.289 3.844
C3 -0.398 -2.539 -0.757
H4 -1.801 2.458 1.663
C5 -0.880 0.814 0.645
C6 -0.998 -0.506 3.085
H7 -1.478 -2.476 -0.902
C8 -0.387 -0.491 0.739
C9 -1.422 1.450 1.756
H10 1.639 1.035 0.002
H11 -0.088 -2.154 2.068
C12 0.497 1.652 -2.901
C13 1.475 1.730 -2.001
C14 -1.480 0.795 2.981
H15 0.054 -2.957 -1.654
C16 1.831 0.659 -1.005
C17 1.130 -0.646 -1.219
H18 -0.127 0.772 -2.981
H19 1.452 -1.215 -2.085
H20 2.911 0.491 -1.062
C21 0.174 -1.183 -0.449
H22 -1.037 -1.025 4.034
H23 -0.228 -3.234 0.066
C24 -0.464 -1.144 1.973
H25 2.076 2.632 -1.953
H26 0.298 2.470 -3.578

Bonds of each atom but hydrogen, with their lengths:
C3: H7 1.092, H15 1.088, C21 1.504, H23 1.091
C5: H1 1.081, C8 1.398, C9 1.390
C6: C14 1.391, H22 1.082, C24 1.389
C8: C5 1.398, C21 1.485, C24 1.398
C9: H4 1.081, C5 1.390, C14 1.390
C12: C13 1.331, H18 1.082, H26 1.080
C13: C12 1.331, C16 1.505, H25 1.085
C14: H2 1.080, C6 1.391, C9 1.390
C16: H10 1.092, C13 1.505, C17 1.497, H20 1.094
C17: C16 1.497, H19 1.085, C21 1.340
C21: C3 1.504, C8 1.485, C17 1.340
C24: C6 1.389, C8 1.398, H11 1.082

Double bonds: C12=C13, C17=C21
Aromatic bonds: C5:C8, C5:C9, C6:C14, C6:C24, C8:C24, C9:C14

SMILES: C=CC/C=C(/C)c1ccccc1

Atoms in the order of the SMILES: C12, C13, C16, C17, C21, C3, C8, C5, C9, C14, C6, C24

---

atom x y z
H1 -0.895 -0.408 1.443
O2 2.124 0.295 -0.186
O3 1.570 -0.993 0.169
H4 -0.034 -2.072 -0.260
C5 -1.210 0.949 -0.124
H6 -1.021 1.264 -1.139
C7 -0.682 -0.144 0.415
C8 0.249 -1.023 -0.356
Br9 -2.365 2.098 0.816
H10 0.271 -0.752 -1.412
H11 1.993 0.786 0.635

Bonds of each atom but hydrogen, with their lengths:
O2: O3 1.446, H11 0.966
O3: O2 1.446, C8 1.422
C5: H6 1.079, C7 1.328, Br9 1.881
C7: H1 1.083, C5 1.328, C8 1.495
C8: O3 1.422, H4 1.091, C7 1.495, H10 1.090
Br9: C5 1.881

Double bond: C5=C7

SMILES: OOC/C=C/Br

Atoms in the order of the SMILES: O2, O3, C8, C7, C5, Br9